## Enthalpies of isomers (calculated, isolated molecules, 298.15 K)

### C10H14O (±0.9 kJ/mol)

isomer	enthalpy above the lowest of these (kJ/mol)
C=CC/C=C\C=C/CC(C)=O	9.4
C=CC/C=C\C=C\CC(C)=O	5.2
C=CC/C=C/C=C\CC(C)=O	3.2
C=CC/C=C/C=C/CC(C)=O	0.0

### C6H12N2 (±0.8 kJ/mol)

isomer	enthalpy above the lowest of these (kJ/mol)
C=C(N)/C=C\N(C)C	16.0
C=C(N)/C=C/N(C)C	0.0

### C12H15NO (±3 kJ/mol)

isomer	enthalpy above the lowest of these (kJ/mol)
CCc1cc2ccc(N(C)C)cc2o1	73.2
CCc1ccc2cc(N(C)C)oc2c1	63.7
CC(C)(C)c1cc2ccc(N)cc2o1	0.0

### C9H12BrNO3 (±1 kJ/mol)

isomer	enthalpy above the lowest of these (kJ/mol)
O[C@H](OCc1ccoc1)N1CC[C@H]1Br	6.0
O[C@H](OCc1ccoc1)N1CC[C@@H]1Br	0.0

### C14H15ClFN3O4S (±1.4 kJ/mol)

isomer	enthalpy above the lowest of these (kJ/mol)
O=S(=O)(N[C@]1(F)C[C@@H]1Nc1c(CCO)noc1Cl)c1ccccc1	6.2
O=S(=O)(N[C@]1(F)C[C@H]1Nc1c(CCO)noc1Cl)c1ccccc1	0.0

### C7H10ClN5O2 (±1 kJ/mol)

isomer	enthalpy above the lowest of these (kJ/mol)
CN(C)Cc1nnc(Cl)c(/C(O)=N\O)n1	21.3
CN(C)Cc1nnc(Cl)c(/C(O)=N/O)n1	0.0